Deprotonation enthalpies (calculated, gas phase, 298.15 K, ±0.02 eV):

CCc1noc(C(N)(F)NN)n1:

ion formed                atom  deprotonation enthalpy (eV)
CCc1noc(C(N)(F)N[NH-])n1  N     16.263

CCc1noc(O)n1:

ion formed       atom  deprotonation enthalpy (eV)
CCc1noc([O-])n1  O     14.060

CCc1nsc(NN)n1:

ion formed         atom  deprotonation enthalpy (eV)
CCc1nsc([N-]N)n1   N     14.872
CCc1nsc(N[NH-])n1  N     15.806

CCc1nsc(O)n1:

ion formed       atom  deprotonation enthalpy (eV)
CCc1nsc([O-])n1  O     14.103

CCn1c(C=NO)cc(F)c1Nc1nnsn1:

ion formed                     atom  deprotonation enthalpy (eV)
CCn1c(C=NO)cc(F)c1[N-]c1nnsn1  N     14.360
CCn1c(C=N[O-])cc(F)c1Nc1nnsn1  O     15.094

CCn1cc(N)nn1:

ion formed        atom  deprotonation enthalpy (eV)
CCn1cc([NH-])nn1  N     16.086